Calculated effects of one substituent (gas phase, 298.15 K, machine-learned potential, ±0.5 kcal/mol):

Bond dissociation enthalpy

| substituent | molecule | product | bond dissociation enthalpy (kcal/mol) |
| --- | --- | --- | --- |
| trimethylsilyl | CC(=O)NC(C[Si](C)(C)C)OC(C)=O | [CH2]C(=O)OC(C[Si](C)(C)C)NC(C)=O + [H] | 98.5 |
| isopropenyl | C=C(C)CC(NC(C)=O)OC(C)=O | [CH2]C(=O)OC(CC(=C)C)NC(C)=O + [H] | 98.5 |
| H | CC(=O)NC(C)OC(C)=O | [CH2]C(=O)OC(C)NC(C)=O + [H] | 98.5 |
| acetyl | CC(=O)CC(NC(C)=O)OC(C)=O | [CH2]C(=O)OC(CC(C)=O)NC(C)=O + [H] | 98.6 |
| formyl | CC(=O)NC(CC=O)OC(C)=O | [CH2]C(=O)OC(CC=O)NC(C)=O + [H] | 98.7 |
| difluoromethyl | CC(=O)NC(CC(F)F)OC(C)=O | [CH2]C(=O)OC(CC(F)F)NC(C)=O + [H] | 98.7 |

| substituent | molecule | product | bond dissociation enthalpy (kcal/mol) |
| --- | --- | --- | --- |
| aminomethyl | CC(C)(C)C(CN)NC(=O)c1ccccc1 | CC(C)(C)C(CN)NC(=O)c1cc[c]cc1 + [H] | 112.7 |
| tert-butyl | CC(C)(C)C(NC(=O)c1ccccc1)C(C)(C)C | CC(C)(C)C(NC(=O)c1cc[c]cc1)C(C)(C)C + [H] | 112.8 |
| isopropyl | CC(C)C(NC(=O)c1ccccc1)C(C)(C)C | CC(C)C(NC(=O)c1cc[c]cc1)C(C)(C)C + [H] | 112.8 |
| ethyl | CCC(NC(=O)c1ccccc1)C(C)(C)C | CCC(NC(=O)c1cc[c]cc1)C(C)(C)C + [H] | 112.8 |
| acetamido | CC(=O)NC(NC(=O)c1ccccc1)C(C)(C)C | CC(=O)NC(NC(=O)c1cc[c]cc1)C(C)(C)C + [H] | 112.8 |
| methyl | CC(NC(=O)c1ccccc1)C(C)(C)C | CC(NC(=O)c1cc[c]cc1)C(C)(C)C + [H] | 112.8 |
| carboxy | CC(C)(C)C(NC(=O)c1ccccc1)C(=O)O | CC(C)(C)C(NC(=O)c1cc[c]cc1)C(=O)O + [H] | 112.8 |
| methoxycarbonyl | COC(=O)C(NC(=O)c1ccccc1)C(C)(C)C | COC(=O)C(NC(=O)c1cc[c]cc1)C(C)(C)C + [H] | 112.8 |
| vinyl | C=CC(NC(=O)c1ccccc1)C(C)(C)C | C=CC(NC(=O)c1cc[c]cc1)C(C)(C)C + [H] | 112.8 |
| acetyl | CC(=O)C(NC(=O)c1ccccc1)C(C)(C)C | CC(=O)C(NC(=O)c1cc[c]cc1)C(C)(C)C + [H] | 112.8 |
| H | CC(C)(C)CNC(=O)c1ccccc1 | CC(C)(C)CNC(=O)c1cc[c]cc1 + [H] | 112.9 |
| methylthio | CSC(NC(=O)c1ccccc1)C(C)(C)C | CSC(NC(=O)c1cc[c]cc1)C(C)(C)C + [H] | 112.9 |
| hydroxy | CC(C)(C)C(O)NC(=O)c1ccccc1 | CC(C)(C)C(O)NC(=O)c1cc[c]cc1 + [H] | 112.9 |
| fluoro | CC(C)(C)C(F)NC(=O)c1ccccc1 | CC(C)(C)C(F)NC(=O)c1cc[c]cc1 + [H] | 112.9 |
| hydroxymethyl | CC(C)(C)C(CO)NC(=O)c1ccccc1 | CC(C)(C)C(CO)NC(=O)c1cc[c]cc1 + [H] | 112.9 |
| trifluoromethyl | CC(C)(C)C(NC(=O)c1ccccc1)C(F)(F)F | CC(C)(C)C(NC(=O)c1cc[c]cc1)C(F)(F)F + [H] | 112.9 |
| chloro | CC(C)(C)C(Cl)NC(=O)c1ccccc1 | CC(C)(C)C(Cl)NC(=O)c1cc[c]cc1 + [H] | 112.9 |
| carbamoyl | CC(C)(C)C(NC(=O)c1ccccc1)C(N)=O | CC(C)(C)C(NC(=O)c1cc[c]cc1)C(N)=O + [H] | 113.0 |
| methylsulfonyl | CC(C)(C)C(NC(=O)c1ccccc1)S(C)(=O)=O | CC(C)(C)C(NC(=O)c1cc[c]cc1)S(C)(=O)=O + [H] | 113.0 |
| nitro | CC(C)(C)C(NC(=O)c1ccccc1)[N+](=O)[O-] | CC(C)(C)C(NC(=O)c1cc[c]cc1)[N+](=O)[O-] + [H] | 113.0 |

Imine formation with methylamine with CN

| substituent | molecule | product | reaction enthalpy (kcal/mol) |
| --- | --- | --- | --- |
| nitro | C#CCC(=O)C[N+](=O)[O-] | C#CCC(C[N+](=O)[O-])=NC + O | -2.9 |
| methylsulfonyl | C#CCC(=O)CS(C)(=O)=O | C#CCC(CS(C)(=O)=O)=NC + O | -2.4 |
| trifluoromethyl | C#CCC(=O)CC(F)(F)F | C#CCC(CC(F)(F)F)=NC + O | -2.4 |
| chloro | C#CCC(=O)CCl | C#CCC(CCl)=NC + O | -2.3 |
| bromo | C#CCC(=O)CBr | C#CCC(CBr)=NC + O | -2.3 |
| fluoro | C#CCC(=O)CF | C#CCC(CF)=NC + O | -2.2 |
| carboxy | C#CCC(=O)CC(=O)O | C#CCC(CC(=O)O)=NC + O | -2.2 |
| cyano | C#CCC(=O)CC#N | C#CCC(CC#N)=NC + O | -1.9 |
| methoxy | C#CCC(=O)COC | C#CCC(COC)=NC + O | -1.5 |
| hydroxy | C#CCC(=O)CO | C#CCC(CO)=NC + O | -1.3 |
| carbamoyl | C#CCC(=O)CC(N)=O | C#CCC(CC(N)=O)=NC + O | -1.2 |
| vinyl | C#CCC(=O)CC=C | C#CCC(CC=C)=NC + O | -1.1 |
| methoxycarbonyl | C#CCC(=O)CC(=O)OC | C#CCC(CC(=O)OC)=NC + O | -0.8 |
| cyclopropyl | C#CCC(=O)CC1CC1 | C#CCC(CC1CC1)=NC + O | -0.6 |
| phenyl | C#CCC(=O)Cc1ccccc1 | C#CCC(Cc1ccccc1)=NC + O | -0.5 |
| amino | C#CCC(=O)CN | C#CCC(CN)=NC + O | -0.4 |
| benzyl | C#CCC(=O)CCc1ccccc1 | C#CCC(CCc1ccccc1)=NC + O | 0.0 |
| ethyl | C#CCC(=O)CCC | C#CCC(CCC)=NC + O | 0.0 |
| aminomethyl | C#CCC(=O)CCN | C#CCC(CCN)=NC + O | 0.4 |
| methyl | C#CCC(=O)CC | C#CCC(CC)=NC + O | 0.4 |